**Conformers, computed (isolated molecules, atoms numbered as in the SMILES, hydrogens last, ±0.004 eV)**

O=[N+]([O-])[C@H]1CC[C@]23C[C@H](Br)S[C@@H]2CCN[C@@H]13

conformer: shape | ΔE (eV)
1: O1-N2-C4-C5 -130° | 0.000
2: O1-N2-C4-C5 -2° | 0.107

O=[N+]([O-])[C@H]1CC[C@]23C[C@@H](Br)S[C@H]2CCN[C@@H]13

1: O1-N2-C4-C5 -19°; C6 on C7 equatorial; C8 on C7 axial; S11 on C12 equatorial; C4 on C16 equatorial | 0.000
2: O1-N2-C4-C5 -25° | 0.196